A distorted molecule, computed positions (Å) and forces (kcal/mol/Å, ±0.2). Atoms in the order of the SMILES, hydrogens last

O=C(CB(O)O)/N=C\c1ccccc1

Energy above the relaxed shape: 117.1 kcal/mol

atom x y z Fx Fy Fz
O1 1.538 -2.312 -0.752 220.8 -47.8 -149.2
C2 0.530 -2.042 -0.362 -113.9 13.5 223.9
C3 0.514 -1.984 1.213 -106.7 -67.2 -7.0
B4 1.654 -1.302 1.811 63.6 73.0 117.0
O5 1.487 -0.774 3.316 -40.7 -62.2 -120.8
O6 2.871 -1.078 1.179 -31.3 90.2 195.3
N7 -0.664 -2.111 -0.852 -54.4 -16.0 -63.2
C8 -1.343 -1.137 -1.204 -86.6 63.1 -64.6
C9 -1.138 0.395 -1.056 248.2 -190.7 36.1
C10 -2.103 1.136 -1.216 -184.5 169.4 -69.1
C11 -1.950 2.577 -1.172 55.7 -14.9 49.5
C12 -0.651 3.015 -0.748 -94.5 48.1 -23.0
C13 0.387 2.137 -0.588 57.2 92.8 7.7
C14 0.308 0.871 -0.772 -166.9 -63.8 -23.5
H15 0.489 -3.095 1.609 12.1 39.8 -24.5
H16 -0.515 -1.733 1.570 22.1 12.2 1.4
H17 2.301 -0.384 3.455 61.1 31.3 19.2
H18 2.848 -1.500 0.440 1.6 -94.8 -174.7
H19 -2.328 -1.327 -1.880 43.0 2.8 47.0
H20 -3.062 0.809 -1.674 13.8 -5.2 21.1
H21 -2.825 3.211 -1.154 4.8 4.0 -9.4
H22 -0.494 4.102 -0.570 -1.7 -23.2 -4.9
H23 1.345 2.584 -0.412 10.5 2.8 8.6
H24 1.039 0.221 -0.604 66.9 -57.0 7.1